Calculated acidities (isolated molecules, 298.15 K, ±2 kJ/mol)

**CSSCCC(=O)O**

ion formed,atom,deprotonation enthalpy (kJ/mol)
CSSCCC(=O)[O-],O,1415
CSSC[CH-]C(=O)O,C,1490

**CC(N)(O)CF**

ion formed,atom,deprotonation enthalpy (kJ/mol)
CC(N)([O-])CF,O,1531
CC([NH-])(O)CF,N,1582

**CS(=O)COP(=O)(O)O**

ion formed,atom,deprotonation enthalpy (kJ/mol)
CS(=O)COP(=O)([O-])O,O,1357
CS(=O)[CH-]OP(=O)(O)O,C,1481

**NCc1cocc1Br**

ion formed,atom,deprotonation enthalpy (kJ/mol)
[NH-]Cc1cocc1Br,N,1627

**NCCC(F)F**

ion formed,atom,deprotonation enthalpy (kJ/mol)
[NH-]CCC(F)F,N,1622

**COC(O)(CCF)OC**

ion formed,atom,deprotonation enthalpy (kJ/mol)
COC([O-])(CCF)OC,O,1463

**CC(=O)CN=CCCN**

ion formed,atom,deprotonation enthalpy (kJ/mol)
CC(=O)[CH-]N=CCCN,C,1482
[CH2-]C(=O)CN=CCCN,C,1496
CC(=O)CN=CCC[NH-],N,1605

**NCOC(=O)CC(=O)O**

ion formed,atom,deprotonation enthalpy (kJ/mol)
NCOC(=O)CC(=O)[O-],O,1394
NCOC(=O)[CH-]C(=O)O,C,1402

**C1CC2CSCCC2N1**

ion formed,atom,deprotonation enthalpy (kJ/mol)
C1CC2CSCCC2[N-]1,N,1601

**N#CCS(=O)(=O)NCO**

ion formed,atom,deprotonation enthalpy (kJ/mol)
N#CCS(=O)(=O)[N-]CO,N,1380
N#C[CH-]S(=O)(=O)NCO,C,1393
N#CCS(=O)(=O)NC[O-],O,1430

**CSCN(C)C(=O)CO**

ion formed,atom,deprotonation enthalpy (kJ/mol)
CSCN(C)C(=O)C[O-],O,1513
CSCN(C)C(=O)[CH-]O,C,1534